Computed conformers of CSCS(=O)(=O)c1cnc(N(C)COC(F)(F)F)cn1 (isolated molecules, atoms numbered as in the SMILES, hydrogens last, from a machine-learned potential, ±0.1 kcal/mol):

conformer,shape,energy above the lowest (kcal/mol)
1,C1-S2-C3-S4 -78°; S2-C3-S4-O5 55°; C3-S4-C7-C8 126°; N9-C10-N11-C12 170°; C10-N11-C13-O14 83°,0.00
2,C1-S2-C3-S4 -79°; S2-C3-S4-O5 54°; C3-S4-C7-C8 123°; N9-C10-N11-C12 -15°; C10-N11-C13-O14 75°,0.17
3,C1-S2-C3-S4 83°; S2-C3-S4-O5 73°; C3-S4-C7-C8 -122°; N9-C10-N11-C12 171°; C10-N11-C13-O14 84°,1.99
4,C1-S2-C3-S4 98°; S2-C3-S4-O5 -175°; C3-S4-C7-C8 113°; N9-C10-N11-C12 -5°; C10-N11-C13-O14 97°,2.31